Enthalpies of homolysis (calculated, gas phase, 298.15 K, from a machine-learned potential, ±0.02 eV):

CC(=O)OC(CC1CC1)C(F)(F)F

| bond | radicals formed | enthalpy of homolysis (eV) |
| --- | --- | --- |
| C-O | CC([O])=O + FC(F)(F)[CH]CC1CC1 | 3.841 |
| C-C | CC(=O)O[CH]C(F)(F)F + [CH2]C1CC1 | 3.869 |
| C-C | [CH3] + O=[C]OC(CC1CC1)C(F)(F)F | 4.146 |
| C-C | CC(=O)O[CH]CC1CC1 + F[C](F)F | 4.216 |
| C-H | CC(=O)OC([CH]C1CC1)C(F)(F)F + [H] | 4.242 |
| C-H | [CH2]C(=O)OC(CC1CC1)C(F)(F)F + [H] | 4.282 |
| C-O | C[C]=O + [O]C(CC1CC1)C(F)(F)F | 4.362 |
| C-C | [CH2]C(OC(C)=O)C(F)(F)F + [CH]1CC1 | 4.380 |
| C-H | CC(=O)O[C](CC1CC1)C(F)(F)F + [H] | 4.418 |
| C-H | CC(=O)OC(C[C]1CC1)C(F)(F)F + [H] | 4.644 |
| C-H | CC(=O)OC(CC1[CH]C1)C(F)(F)F + [H] | 4.730 |
| C-F | CC(=O)OC(CC1CC1)[C](F)F + [F] | 5.518 |

CC(=O)OC(CC1CC1)N(C)C

| bond | radicals formed | enthalpy of homolysis (eV) |
| --- | --- | --- |
| C-N | C[N]C(CC1CC1)OC(C)=O + [CH3] | 3.540 |
| C-N | CC(=O)O[CH]CC1CC1 + C[N]C | 3.613 |
| C-C | CC(=O)O[CH]N(C)C + [CH2]C1CC1 | 3.666 |
| C-O | CC([O])=O + CN(C)[CH]CC1CC1 | 3.807 |
| C-C | [CH3] + CN(C)C(CC1CC1)O[C]=O | 3.989 |
| C-H | [CH2]N(C)C(CC1CC1)OC(C)=O + [H] | 4.057 |
| C-H | CC(=O)OC([CH]C1CC1)N(C)C + [H] | 4.241 |
| C-H | CC(=O)O[C](CC1CC1)N(C)C + [H] | 4.243 |
| C-H | [CH2]C(=O)OC(CC1CC1)N(C)C + [H] | 4.281 |
| C-C | [CH2]C(OC(C)=O)N(C)C + [CH]1CC1 | 4.330 |
| C-O | C[C]=O + CN(C)C([O])CC1CC1 | 4.353 |
| C-H | CC(=O)OC(C[C]1CC1)N(C)C + [H] | 4.632 |
| C-H | CC(=O)OC(CC1[CH]C1)N(C)C + [H] | 4.724 |

CC(=O)OC(CC1CC1)[Si](C)(C)C

| bond | radicals formed | enthalpy of homolysis (eV) |
| --- | --- | --- |
| C-C | CC(=O)O[CH][Si](C)(C)C + [CH2]C1CC1 | 3.510 |
| C-O | CC([O])=O + C[Si](C)(C)[CH]CC1CC1 | 3.683 |
| C-Si | CC(=O)O[CH]CC1CC1 + C[Si](C)C | 3.717 |
| C-O | C[C]=O + C[Si](C)(C)C([O])CC1CC1 | 3.899 |
| C-Si | CC(=O)OC(CC1CC1)[Si](C)C + [CH3] | 4.026 |
| C-C | [CH3] + C[Si](C)(C)C(CC1CC1)O[C]=O | 4.037 |
| C-H | CC(=O)O[C](CC1CC1)[Si](C)(C)C + [H] | 4.114 |
| C-C | [CH2]C(OC(C)=O)[Si](C)(C)C + [CH]1CC1 | 4.215 |
| C-H | CC(=O)OC([CH]C1CC1)[Si](C)(C)C + [H] | 4.227 |
| C-H | [CH2]C(=O)OC(CC1CC1)[Si](C)(C)C + [H] | 4.298 |
| C-H | [CH2][Si](C)(C)C(CC1CC1)OC(C)=O + [H] | 4.381 |
| C-H | CC(=O)OC(C[C]1CC1)[Si](C)(C)C + [H] | 4.619 |
| C-H | CC(=O)OC(CC1[CH]C1)[Si](C)(C)C + [H] | 4.712 |

CC(=O)OC(CC1CCC1)B(O)O

| bond | radicals formed | enthalpy of homolysis (eV) |
| --- | --- | --- |
| C-C | CC(=O)O[CH]B(O)O + [CH2]C1CCC1 | 3.492 |
| C-O | CC([O])=O + OB(O)[CH]CC1CCC1 | 3.613 |
| C-H | CC(=O)O[C](CC1CCC1)B(O)O + [H] | 3.903 |
| C-C | [CH2]C(OC(C)=O)B(O)O + [CH]1CCC1 | 3.940 |
| C-C | [CH3] + O=[C]OC(CC1CCC1)B(O)O | 4.045 |
| C-O | C[C]=O + [O]C(CC1CCC1)B(O)O | 4.168 |
| C-H | CC(=O)OC(C[C]1CCC1)B(O)O + [H] | 4.269 |
| C-H | [CH2]C(=O)OC(CC1CCC1)B(O)O + [H] | 4.269 |
| C-H | CC(=O)OC([CH]C1CCC1)B(O)O + [H] | 4.270 |
| C-H | CC(=O)OC(CC1C[CH]C1)B(O)O + [H] | 4.344 |
| C-B | CC(=O)O[CH]CC1CCC1 + O[B]O | 4.356 |
| C-H | CC(=O)OC(CC1[CH]CC1)B(O)O + [H] | 4.357 |
| O-H | CC(=O)OC(CC1CCC1)B([O])O + [H] | 4.988 |
| B-O | CC(=O)OC([B]O)CC1CCC1 + [OH] | 6.504 |

CC(=O)OC(CC1CCC1)C(C)(C)C

| bond | radicals formed | enthalpy of homolysis (eV) |
| --- | --- | --- |
| C-C | CC(=O)O[CH]CC1CCC1 + C[C](C)C | 3.732 |
| C-C | C[C](C)C(CC1CCC1)OC(C)=O + [CH3] | 3.796 |
| C-C | CC(=O)O[CH]C(C)(C)C + [CH2]C1CCC1 | 3.823 |
| C-O | CC([O])=O + CC(C)(C)[CH]CC1CCC1 | 3.945 |
| C-C | [CH2]C(OC(C)=O)C(C)(C)C + [CH]1CCC1 | 3.969 |
| C-C | [CH3] + CC(C)(C)C(CC1CCC1)O[C]=O | 4.049 |
| C-H | CC(=O)OC([CH]C1CCC1)C(C)(C)C + [H] | 4.266 |
| C-H | [CH2]C(=O)OC(CC1CCC1)C(C)(C)C + [H] | 4.273 |
| C-H | CC(=O)OC(C[C]1CCC1)C(C)(C)C + [H] | 4.275 |
| C-H | CC(=O)O[C](CC1CCC1)C(C)(C)C + [H] | 4.328 |
| C-H | CC(=O)OC(CC1C[CH]C1)C(C)(C)C + [H] | 4.339 |
| C-H | CC(=O)OC(CC1[CH]CC1)C(C)(C)C + [H] | 4.355 |
| C-O | C[C]=O + CC(C)(C)C([O])CC1CCC1 | 4.362 |
| C-H | [CH2]C(C)(C)C(CC1CCC1)OC(C)=O + [H] | 4.422 |

CC(=O)OC(CC1CCC1)C1CC1

| bond | radicals formed | enthalpy of homolysis (eV) |
| --- | --- | --- |
| C-C | CC(=O)O[CH]C1CC1 + [CH2]C1CCC1 | 3.786 |
| C-O | CC([O])=O + [CH](CC1CCC1)C1CC1 | 3.860 |
| C-C | [CH2]C(OC(C)=O)C1CC1 + [CH]1CCC1 | 3.985 |
| C-C | [CH3] + O=[C]OC(CC1CCC1)C1CC1 | 4.059 |
| C-H | CC(=O)O[C](CC1CCC1)C1CC1 + [H] | 4.255 |
| C-H | CC(=O)OC(C[C]1CCC1)C1CC1 + [H] | 4.259 |
| C-H | [CH2]C(=O)OC(CC1CCC1)C1CC1 + [H] | 4.274 |
| C-C | CC(=O)O[CH]CC1CCC1 + [CH]1CC1 | 4.290 |
| C-H | CC(=O)OC([CH]C1CCC1)C1CC1 + [H] | 4.311 |
| C-H | CC(=O)OC(CC1C[CH]C1)C1CC1 + [H] | 4.346 |
| C-H | CC(=O)OC(CC1[CH]CC1)C1CC1 + [H] | 4.357 |
| C-O | C[C]=O + [O]C(CC1CCC1)C1CC1 | 4.377 |
| C-H | CC(=O)OC(CC1CCC1)[C]1CC1 + [H] | 4.653 |
| C-H | CC(=O)OC(CC1CCC1)C1[CH]C1 + [H] | 4.714 |

CC(=O)OC(CC=O)C(C)(C)C

| bond | radicals formed | enthalpy of homolysis (eV) |
| --- | --- | --- |
| C-C | CC(=O)O[CH]C(C)(C)C + [CH2]C=O | 3.513 |
| C-C | [CH2]C(OC(C)=O)C(C)(C)C + [CH]=O | 3.621 |
| C-C | CC(=O)O[CH]CC=O + C[C](C)C | 3.726 |
| C-C | C[C](C)C(CC=O)OC(C)=O + [CH3] | 3.775 |
| C-O | CC([O])=O + CC(C)(C)[CH]CC=O | 3.882 |
| C-H | CC(=O)OC(C[C]=O)C(C)(C)C + [H] | 3.909 |
| C-H | CC(=O)OC([CH]C=O)C(C)(C)C + [H] | 3.971 |
| C-C | [CH3] + CC(C)(C)C(CC=O)O[C]=O | 4.068 |
| C-H | CC(=O)O[C](CC=O)C(C)(C)C + [H] | 4.266 |
| C-H | [CH2]C(=O)OC(CC=O)C(C)(C)C + [H] | 4.282 |
| C-O | C[C]=O + CC(C)(C)C([O])CC=O | 4.330 |
| C-H | [CH2]C(C)(C)C(CC=O)OC(C)=O + [H] | 4.415 |

CC(=O)OC(CCF)C(F)F

| bond | radicals formed | enthalpy of homolysis (eV) |
| --- | --- | --- |
| C-O | CC([O])=O + FCC[CH]C(F)F | 3.867 |
| C-C | CC(=O)O[CH]C(F)F + [CH2]CF | 3.979 |
| C-C | CC(=O)O[CH]CCF + F[CH]F | 4.033 |
| C-C | [CH2]C(OC(C)=O)C(F)F + [CH2]F | 4.073 |
| C-C | [CH3] + O=[C]OC(CCF)C(F)F | 4.148 |
| C-H | [CH2]C(=O)OC(CCF)C(F)F + [H] | 4.346 |
| C-O | C[C]=O + [O]C(CCF)C(F)F | 4.349 |
| C-H | CC(=O)OC(C[CH]F)C(F)F + [H] | 4.351 |
| C-H | CC(=O)O[C](CCF)C(F)F + [H] | 4.393 |
| C-H | CC(=O)OC([CH]CF)C(F)F + [H] | 4.441 |
| C-H | CC(=O)OC(CCF)[C](F)F + [H] | 4.469 |
| C-F | [CH2]CC(OC(C)=O)C(F)F + [F] | 4.915 |
| C-F | CC(=O)OC([CH]F)CCF + [F] | 5.199 |